## Geometry and vibrations of C=C(CO)CO/C=C/C=O, C7H10O3, computed (isolated molecules, Å, at the energy minimum)

Harmonic vibrations (cm^-1): 36, 48, 99, 111, 151, 180, 204, 254, 290, 335, 402, 422, 463, 548, 617, 662, 730, 838, 880, 951, 964, 978, 1001, 1005, 1020, 1049, 1074, 1168, 1204, 1246, 1266, 1278, 1339, 1358, 1365, 1410, 1422, 1432, 1467, 1507, 1511, 1675, 1712, 1746, 2913, 3036, 3040, 3092, 3115, 3144, 3186, 3224, 3235, 3835
Zero-point energy: 426 kJ/mol
Entropy at 298.15 K (vibrations below 60 cm^-1 counted as 60): 435.3 J/(mol K)
Rotational constants (GHz): 3.013, 0.496, 0.469

20
C7H10O3
H -2.827 -1.858 -1.034
H -0.448 0.306 0.977
C 3.594 0.997 1.383
O 3.972 1.836 2.174
C -1.561 -0.157 -0.792
C -1.960 -1.561 -0.440
H -0.163 1.418 -0.387
H 2.727 -0.778 -0.315
H -3.161 0.208 -2.111
O -2.213 -1.703 0.952
H -2.973 -1.158 1.170
C 1.945 -0.119 0.041
H -1.145 -2.248 -0.657
C 2.221 0.858 0.922
C -2.265 0.591 -1.641
H -1.963 1.600 -1.889
H 1.486 1.546 1.310
C -0.345 0.378 -0.108
O 0.770 -0.426 -0.512
H 4.309 0.269 0.956